## Conformers, computed (gas phase, atoms numbered as in the SMILES, hydrogens last, machine-learned potential, ±0.4 kJ/mol)

### C(=N\[C@@H]1CCC[C@@H]2NC[C@@H]3CCC[C@@]32C1)/N1CCCCC1

conformer: shape | relative energy (kJ/mol)
- 1: C1-N2-C3-C4 -109°; N2-C1-N16-C17 9° | 0.0
- 2: C1-N2-C3-C4 -130°; N2-C1-N16-C17 -154° | 6.0
- 3: C1-N2-C3-C4 -123°; N2-C1-N16-C17 153° | 6.1
- 4: C1-N2-C3-C4 -128°; N2-C1-N16-C17 -11° | 6.4
- 5: C1-N2-C3-C4 64°; N2-C1-N16-C17 155° | 19.3

### C(=N\[C@@H]1CCC[C@@H]2NC[C@@H]3CCC[C@]32C1)/N1CCCCC1

- 1: C1-N2-C3-C4 -106°; N2-C1-N16-C17 9° | 0.0
- 2: C1-N2-C3-C4 -109°; N2-C1-N16-C17 155° | 2.3
- 3: C1-N2-C3-C4 -117°; N2-C1-N16-C17 -10° | 2.4
- 4: C1-N2-C3-C4 -120°; N2-C1-N16-C17 -10° | 2.5
- 5: C1-N2-C3-C4 -8°; N2-C1-N16-C17 -10° | 13.6

### NS(=O)(=O)[C@@H]1[C@@H](NC(=O)c2nnn[nH]2)CCCN1/C=N\O

- 1: H22-N1-S2-O3 139°; N1-S2-C5-C6 -74°; C5-C6-N7-C8 -158°; C6-N7-C8-O9 -4°; N7-C8-C10-N11 -3°; hydrogen bond N7-H···O21 2.23 Å | 0.0
- 2: H22-N1-S2-O3 143°; N1-S2-C5-C6 -174°; C5-C6-N7-C8 -151°; C6-N7-C8-O9 4°; N7-C8-C10-N11 2° | 9.0
- 3: H22-N1-S2-O3 142°; N1-S2-C5-C6 -65°; C5-C6-N7-C8 -71°; C6-N7-C8-O9 -2°; N7-C8-C10-N11 1° | 10.0
- 4: H22-N1-S2-O3 9°; N1-S2-C5-C6 -68°; C5-C6-N7-C8 -141°; C6-N7-C8-O9 -1°; N7-C8-C10-N11 -1° | 16.9